Electron affinities of radicals, computed (gas phase, 298.15 K, from a machine-learned potential, ±0.03 eV)

radical: anion | electron affinity (eV)
- [C]#CC1(OC(=O)c2n[nH]c(C(C)C)n2)CC1(C#C)OC(F)(F)F: [C-]#CC1(OC(=O)c2n[nH]c(C(C)C)n2)CC1(C#C)OC(F)(F)F | 3.417
- C#CC1(OC(=O)C2=N[N]C(C(C)C)=N2)CC1(C#C)OC(F)(F)F: C#CC1(OC(=O)c2n[n-]c(C(C)C)n2)CC1(C#C)OC(F)(F)F | 4.026
- [C]#CC1(OC(F)(F)F)CC1(C#C)OC(=O)c1n[nH]c(C(C)C)n1: [C-]#CC1(OC(F)(F)F)CC1(C#C)OC(=O)c1n[nH]c(C(C)C)n1 | 3.596
- [C]#CC1(OC(F)(F)F)Cc2cc(C(=O)OC)nnc2C(C)O1: [C-]#CC1(OC(F)(F)F)Cc2cc(C(=O)OC)nnc2C(C)O1 | 4.008
- [C]#CC1(OCC)CCN1CC: [C-]#CC1(OCC)CCN1CC | 3.351
- [C]#CC1(OCc2cnsc2)c2nncc(Cl)c2CC1C(F)F: [C-]#CC1(OCc2cnsc2)c2nncc(Cl)c2CC1C(F)F | 4.056
- [C]#CC1(Oc2ccc(O)c(C)c2)CCNCC1Br: [C-]#CC1(Oc2ccc(O)c(C)c2)CCNCC1Br | 3.759
- C#CC1(Oc2ccc([O])c(C)c2)CCNCC1Br: C#CC1(Oc2ccc([O-])c(C)c2)CCNCC1Br | 2.276
- C#CC1(Oc2ccc(O)c(C)c2)CC[N]CC1Br: C#CC1(Oc2ccc(O)c(C)c2)CC[N-]CC1Br | 1.505